# Electron affinities of radicals (calculated, gas phase, 298.15 K, from a machine-learned potential, ±3 kJ/mol)

{"radical": "CN=C([SiH3])CCC([O])=O", "anion": "CN=C([SiH3])CCC(=O)[O-]", "electron_affinity_kj_per_mol": 369.8}
{"radical": "CC(=O)[CH]CC(=O)OC(=O)COc1ccccc1", "anion": "CC(=O)[CH-]CC(=O)OC(=O)COc1ccccc1", "electron_affinity_kj_per_mol": 266.0}
{"radical": "CC(=O)C[CH]C(=O)OC(=O)COc1ccccc1", "anion": "CC(=O)C[CH-]C(=O)OC(=O)COc1ccccc1", "electron_affinity_kj_per_mol": 256.5}
{"radical": "CC(=O)CCC(=O)OC(=O)[CH]Oc1ccccc1", "anion": "CC(=O)CCC(=O)OC(=O)[CH-]Oc1ccccc1", "electron_affinity_kj_per_mol": 242.5}
{"radical": "[CH2]C(=O)Nc1nc(C(C)C)co1", "anion": "[CH2-]C(=O)Nc1nc(C(C)C)co1", "electron_affinity_kj_per_mol": 197.2}
{"radical": "CC(=O)[N]c1nc(C(C)C)co1", "anion": "CC(=O)[N-]c1nc(C(C)C)co1", "electron_affinity_kj_per_mol": 268.8}
{"radical": "COC1CC1(C[Si](C)(C)C)[N]Cc1ccc(N)cn1", "anion": "COC1CC1(C[Si](C)(C)C)[N-]Cc1ccc(N)cn1", "electron_affinity_kj_per_mol": 134.0}
{"radical": "COC1CC1(C[Si](C)(C)C)NCc1ccc([NH])cn1", "anion": "COC1CC1(C[Si](C)(C)C)NCc1ccc([NH-])cn1", "electron_affinity_kj_per_mol": 201.3}
{"radical": "COC(=O)[CH]OC(=O)c1cccc(NC(C)=O)c1", "anion": "COC(=O)[CH-]OC(=O)c1cccc(NC(C)=O)c1", "electron_affinity_kj_per_mol": 195.0}
{"radical": "COC(=O)COC(=O)c1cccc([N]C(C)=O)c1", "anion": "COC(=O)COC(=O)c1cccc([N-]C(C)=O)c1", "electron_affinity_kj_per_mol": 284.2}
{"radical": "[CH2]C(=O)Nc1cccc(C(=O)OCC(=O)OC)c1", "anion": "[CH2-]C(=O)Nc1cccc(C(=O)OCC(=O)OC)c1", "electron_affinity_kj_per_mol": 206.1}
{"radical": "CSC1C=CCCC1C[O]", "anion": "CSC1C=CCCC1C[O-]", "electron_affinity_kj_per_mol": 215.3}